A relaxed molecule: computed positions (Å); atoms in no particular order

atom x y z
H1 -1.429 -1.844 1.583
H2 -1.432 -0.390 -3.172
C3 0.457 -1.568 2.548
H4 -0.852 1.201 -3.653
C5 1.651 -0.852 2.556
F6 3.537 -2.147 3.105
H7 -2.900 2.467 -1.492
C8 -0.764 0.427 -2.888
H9 0.281 -2.333 3.290
C10 0.910 0.408 0.643
H11 -3.331 0.808 -1.955
C12 0.659 -0.092 -2.888
C13 1.879 0.132 1.603
H14 0.891 -0.545 -3.854
C15 -1.192 0.980 -1.546
C16 -0.294 -0.295 0.623
H17 1.107 1.164 -0.104
C18 -0.501 -1.287 1.587
H19 2.429 0.691 -2.644
C20 -1.383 -0.001 -0.363
F21 3.481 -0.130 3.847
C22 -2.575 0.882 0.095
O23 1.525 1.010 -2.636
C24 -2.660 1.417 -1.349
C25 2.714 -1.186 3.556
H26 -2.229 1.652 0.783
H27 0.780 -0.856 -2.113
F28 2.197 -1.633 4.708
H29 2.807 0.685 1.610
H30 -3.443 0.382 0.518
H31 -0.535 1.798 -1.249
H32 -1.780 -0.942 -0.753

Bonds of each atom but hydrogen, with their lengths:
C3: C5 1.392, H9 1.080, C18 1.386
C5: C3 1.392, C13 1.389, C25 1.497
F6: C25 1.343
C8: H2 1.093, H4 1.092, C12 1.515, C15 1.513
C10: C13 1.392, C16 1.394, H17 1.081
C12: C8 1.515, H14 1.092, O23 1.424, H27 1.095
C13: C5 1.389, C10 1.392, H29 1.080
C15: C8 1.513, C20 1.549, C24 1.544, H31 1.090
C16: C10 1.394, C18 1.399, C20 1.498
C18: H1 1.082, C3 1.386, C16 1.399
C20: C15 1.549, C16 1.498, C22 1.553, H32 1.093
F21: C25 1.337
C22: C20 1.553, C24 1.542, H26 1.089, H30 1.087
O23: C12 1.424, H19 0.959
C24: H7 1.087, H11 1.090, C15 1.544, C22 1.542
C25: C5 1.497, F6 1.343, F21 1.337, F28 1.339
F28: C25 1.339

Aromatic bonds: C3:C5, C3:C18, C5:C13, C10:C13, C10:C16, C16:C18

SMILES: OCC[C@H]1CC[C@@H]1c1ccc(C(F)(F)F)cc1

Atoms in the order of the SMILES: O23, C12, C8, C15, C24, C22, C20, C16, C10, C13, C5, C25, F21, F28, F6, C3, C18